**Calculated enthalpies of homolysis (isolated molecules, 298.15 K, some bonds left out, machine-learned potential, ±0.02 eV)**

O=C(C=CCc1ccccc1)CCl

| bond | radicals formed | enthalpy of homolysis (eV) |
| --- | --- | --- |
| C-H | O=C(C=CCc1cc[c]cc1)CCl + hydrogen atom ([H]) | 4.898 |
| C-H | O=C(C=CCc1[c]cccc1)CCl + hydrogen atom ([H]) | 4.892 |
| C-H | O=C(C=CCc1c[c]ccc1)CCl + hydrogen atom ([H]) | 4.887 |
| C-H | O=C([C]=CCc1ccccc1)CCl + hydrogen atom ([H]) | 4.737 |
| C-H | O=C(C=[C]Cc1ccccc1)CCl + hydrogen atom ([H]) | 4.718 |
| C-C | O=[C]CCl + [CH]=CCc1ccccc1 | 4.227 |
| C-C | [CH]=CC(=O)CCl + benzyl radical ([CH2]c1ccccc1) | 3.931 |
| C-H | O=C([CH]Cl)C=CCc1ccccc1 + hydrogen atom ([H]) | 3.903 |
| C-C | [CH2]C=CC(=O)CCl + phenyl radical ([c]1ccccc1) | 3.704 |
| C-C | O=[C]C=CCc1ccccc1 + [CH2]Cl | 3.435 |
| C-H | O=C(C=C[CH]c1ccccc1)CCl + hydrogen atom ([H]) | 3.416 |
| C-Cl | [CH2]C(=O)C=CCc1ccccc1 + chlorine atom ([Cl]) | 3.279 |

O=C(C=CCc1ccccc1)CF

| bond | radicals formed | enthalpy of homolysis (eV) |
| --- | --- | --- |
| C-H | O=C(C=CCc1cc[c]cc1)CF + hydrogen atom ([H]) | 4.899 |
| C-H | O=C(C=CCc1[c]cccc1)CF + hydrogen atom ([H]) | 4.889 |
| C-H | O=C(C=CCc1c[c]ccc1)CF + hydrogen atom ([H]) | 4.886 |
| C-H | O=C([C]=CCc1ccccc1)CF + hydrogen atom ([H]) | 4.747 |
| C-H | O=C(C=[C]Cc1ccccc1)CF + hydrogen atom ([H]) | 4.704 |
| C-F | [CH2]C(=O)C=CCc1ccccc1 + fluorine atom ([F]) | 4.492 |
| C-C | O=[C]CF + [CH]=CCc1ccccc1 | 4.274 |
| C-C | [CH]=CC(=O)CF + benzyl radical ([CH2]c1ccccc1) | 3.947 |
| C-H | O=C([CH]F)C=CCc1ccccc1 + hydrogen atom ([H]) | 3.918 |
| C-C | [CH2]C=CC(=O)CF + phenyl radical ([c]1ccccc1) | 3.681 |
| C-C | O=[C]C=CCc1ccccc1 + [CH2]F | 3.572 |
| C-H | O=C(C=C[CH]c1ccccc1)CF + hydrogen atom ([H]) | 3.409 |

O=C(C=CCc1ccccc1)CS

| bond | radicals formed | enthalpy of homolysis (eV) |
| --- | --- | --- |
| C-H | O=C(C=CCc1[c]cccc1)CS + hydrogen atom ([H]) | 4.892 |
| C-H | O=C(C=CCc1c[c]ccc1)CS + hydrogen atom ([H]) | 4.885 |
| C-H | O=C(C=CCc1cc[c]cc1)CS + hydrogen atom ([H]) | 4.864 |
| C-H | O=C([C]=CCc1ccccc1)CS + hydrogen atom ([H]) | 4.705 |
| C-H | O=C(C=[C]Cc1ccccc1)CS + hydrogen atom ([H]) | 4.639 |
| C-C | O=[C]CS + [CH]=CCc1ccccc1 | 4.211 |
| C-C | [CH]=CC(=O)CS + benzyl radical ([CH2]c1ccccc1) | 3.873 |
| S-H | O=C(C=CCc1ccccc1)C[S] + hydrogen atom ([H]) | 3.759 |
| C-C | [CH2]C=CC(=O)CS + phenyl radical ([c]1ccccc1) | 3.693 |
| C-H | O=C([CH]S)C=CCc1ccccc1 + hydrogen atom ([H]) | 3.542 |
| C-H | O=C(C=C[CH]c1ccccc1)CS + hydrogen atom ([H]) | 3.390 |
| C-C | O=[C]C=CCc1ccccc1 + [CH2]S | 3.288 |
| C-S | [CH2]C(=O)C=CCc1ccccc1 + sulfanyl radical ([SH]) | 2.918 |

O=C(C=CF)CC1CC1

| bond | radicals formed | enthalpy of homolysis (eV) |
| --- | --- | --- |
| C-F | [CH]=CC(=O)CC1CC1 + fluorine atom ([F]) | 5.351 |
| C-H | O=C([C]=CF)CC1CC1 + hydrogen atom ([H]) | 4.934 |
| C-H | O=C(C=[C]F)CC1CC1 + hydrogen atom ([H]) | 4.880 |
| C-H | O=C(C=CF)CC1[CH]C1 + hydrogen atom ([H]) | 4.725 |
| C-H | O=C(C=CF)C[C]1CC1 + hydrogen atom ([H]) | 4.634 |
| C-C | O=[C]CC1CC1 + [CH]=CF | 4.293 |
| C-C | [CH2]C(=O)C=CF + [CH]1CC1 | 4.000 |
| C-H | O=C([CH]C1CC1)C=CF + hydrogen atom ([H]) | 3.773 |
| C-C | O=[C]C=CF + [CH2]C1CC1 | 3.485 |

O=C(C=CO)CB(O)O

| bond | radicals formed | enthalpy of homolysis (eV) |
| --- | --- | --- |
| B-O | O=C(C=CO)C[B]O + hydroxyl radical ([OH]) | 6.517 |
| C-O | [CH]=CC(=O)CB(O)O + hydroxyl radical ([OH]) | 5.200 |
| C-H | O=C([C]=CO)CB(O)O + hydrogen atom ([H]) | 5.061 |
| O-H | [O]B(O)CC(=O)C=CO + hydrogen atom ([H]) | 5.037 |
| C-C | O=[C]CB(O)O + [CH]=CO | 4.727 |
| C-B | [CH2]C(=O)C=CO + O[B]O | 4.448 |
| O-H | [O]C=CC(=O)CB(O)O + hydrogen atom ([H]) | 4.122 |
| C-H | O=C([CH]B(O)O)C=CO + hydrogen atom ([H]) | 3.974 |
| C-C | O=[C]C=CO + [CH2]B(O)O | 3.852 |

O=C(C=CO)CC1CCC1

| bond | radicals formed | enthalpy of homolysis (eV) |
| --- | --- | --- |
| C-O | [CH]=CC(=O)CC1CCC1 + hydroxyl radical ([OH]) | 5.175 |
| C-H | O=C([C]=CO)CC1CCC1 + hydrogen atom ([H]) | 5.035 |
| C-C | O=[C]CC1CCC1 + [CH]=CO | 4.656 |
| C-H | O=C(C=CO)CC1[CH]CC1 + hydrogen atom ([H]) | 4.350 |
| C-H | O=C(C=CO)CC1C[CH]C1 + hydrogen atom ([H]) | 4.338 |
| C-H | O=C(C=CO)C[C]1CCC1 + hydrogen atom ([H]) | 4.272 |
| O-H | [O]C=CC(=O)CC1CCC1 + hydrogen atom ([H]) | 4.089 |
| C-H | O=C([CH]C1CCC1)C=CO + hydrogen atom ([H]) | 3.920 |
| C-C | O=[C]C=CO + [CH2]C1CCC1 | 3.795 |
| C-C | [CH2]C(=O)C=CO + [CH]1CCC1 | 3.672 |